A distorted molecule, calculated positions (Å) and forces (meV/Å, ±9). Atoms in the order of the SMILES, hydrogens last

**O=CC[C@@H](O)B(O)O**

Energy above the relaxed shape: 953 meV

| atom | x (Å) | y (Å) | z (Å) | Fx (meV/Å) | Fy (meV/Å) | Fz (meV/Å) |
| --- | --- | --- | --- | --- | --- | --- |
| O1 | 0.763 | -0.027 | -2.240 | 1837 | 2139 | 964 |
| C2 | 1.383 | 0.710 | -1.439 | -1575 | -2865 | 329 |
| C3 | 1.023 | 0.611 | 0.118 | 5546 | 3690 | -3386 |
| C4 | 0.282 | -0.470 | 0.618 | -4125 | -2433 | -921 |
| O5 | 0.378 | -0.489 | 1.983 | 1542 | 62 | 1835 |
| B6 | -1.243 | -0.348 | 0.119 | -1588 | -1118 | 1663 |
| O7 | -1.661 | -0.407 | -1.149 | 717 | 321 | -886 |
| O8 | -2.219 | -0.368 | 1.148 | 186 | 333 | -1055 |
| H9 | 2.255 | 1.372 | -1.758 | -1127 | -600 | 292 |
| H10 | 0.692 | 1.649 | 0.231 | -383 | -177 | 933 |
| H11 | 2.057 | 0.539 | 0.573 | -820 | 577 | -231 |
| H12 | 0.641 | -1.433 | 0.217 | 179 | 266 | -126 |
| H13 | -0.454 | -0.529 | 2.423 | -1002 | -47 | 5 |
| H14 | -0.882 | -0.397 | -1.759 | -687 | -71 | 457 |
| H15 | -3.153 | -0.322 | 0.843 | 1300 | -77 | 124 |

Bond to hydrogen, length, relaxed length, force on H away from its neighbour:
C2–H9 1.140 1.103 -1292
C3–H10 1.095 1.095 44
C3–H11 1.132 1.093 -879
C4–H12 1.103 1.098 -128
O5–H13 0.942 0.959 889
O7–H14 0.989 0.968 -823
O8–H15 0.984 0.959 -1276